**Reaction thermochemistry, calculated (gas phase, 298.15 K, ±0.03 to 0.05 eV)**

| reaction | reaction enthalpy (eV) |
| --- | --- |
| CCC(NC(=O)c1ccccc1)S(C)(=O)=O + C (methane) → CC (ethane) + CC(NC(=O)c1ccccc1)S(C)(=O)=O | 0.124 |
| CCC(NC(=O)c1ccccc1)S(C)(=O)=O + O[N+](=O)[O-] (nitric acid) → CCC(NC(=O)c1ccccc1[N+](=O)[O-])S(C)(=O)=O + O (water) | -1.067 |
| CCC(NC(=O)c1ccccc1)S(C)(=O)=O + ClCl (chlorine) → CC(Cl)C(NC(=O)c1ccccc1)S(C)(=O)=O + Cl (hydrogen chloride) | -1.237 |
| CCC(NC(=O)c1ccccc1)S(C)(=O)=O + O (water) → CCC(N)S(C)(=O)=O + O=C(O)c1ccccc1 (benzoic acid) | 0.227 |
| CCC(NC(=O)c1ccccc1)S(C)(=O)=O + ClCl (chlorine) → CCC(NC(=O)c1ccccc1Cl)S(C)(=O)=O + Cl (hydrogen chloride) | -1.056 |
| CCC(NC(=O)c1ccccc1)S(C)(=O)=O + ClCl (chlorine) → CCC(NC(=O)c1ccc(Cl)cc1)S(C)(=O)=O + Cl (hydrogen chloride) | -1.214 |
| CCC(NC(=O)c1ccccc1)S(C)(=O)=O + O[N+](=O)[O-] (nitric acid) → CCC(NC(=O)c1cccc([N+](=O)[O-])c1)S(C)(=O)=O + O (water) | -1.239 |
| CCC(NC(=O)c1ccccc1)S(C)(=O)=O + ClCl (chlorine) → CCC(NC(=O)c1ccccc1)S(=O)(=O)CCl + Cl (hydrogen chloride) | -0.922 |
| N#CCC=Cc1cccc(Cl)c1 + Br (hydrogen bromide) → N#CCC(Br)Cc1cccc(Cl)c1 | -0.660 |
| N#CCC=Cc1cccc(Cl)c1 + O[N+](=O)[O-] (nitric acid) → N#CCC=Cc1cc(Cl)cc([N+](=O)[O-])c1 + O (water) | -1.245 |
| N#CCC=Cc1cccc(Cl)c1 + O (water) → N#CCC(O)Cc1cccc(Cl)c1 | -0.449 |
| N#CCC=Cc1cccc(Cl)c1 + Br (hydrogen bromide) → N#CCCC(Br)c1cccc(Cl)c1 | -0.664 |
| N#CCC=Cc1cccc(Cl)c1 + Cl (hydrogen chloride) → N#CCC(Cl)Cc1cccc(Cl)c1 | -0.583 |
| N#CCC=Cc1cccc(Cl)c1 + C (methane) → C=Cc1cccc(Cl)c1 + CCC#N | 0.172 |
| N#CCC=Cc1cccc(Cl)c1 + ClCl (chlorine) → N#CC(Cl)C=Cc1cccc(Cl)c1 + Cl (hydrogen chloride) | -1.003 |
| N#CCC=Cc1cccc(Cl)c1 + C (methane) → CC#N (acetonitrile) + CC=Cc1cccc(Cl)c1 | 0.023 |
| NC(CC(=O)O)CC(=O)O + C (methane) → CCC(N)CC(=O)O + O=CO (formic acid) | 0.441 |
| NC(CC(=O)O)CC(=O)O + CO (methanol) → COC(=O)CC(N)CC(=O)O + O (water) | -0.222 |
| NC(CC(=O)O)CC(=O)O → CC(N)CC(=O)O + O=C=O (carbon dioxide) | -0.289 |
| NC(CC(=O)O)CC(=O)O + ClCl (chlorine) → NC(CC(=O)O)C(Cl)C(=O)O + Cl (hydrogen chloride) | -1.074 |
| NC(CC(=O)O)CC(=O)O + CN (methylamine) → CNC(=O)CC(N)CC(=O)O + O (water) | -0.343 |
| NC(CC(=O)O)CC(=O)O + ClCl (chlorine) → NC(Cl)(CC(=O)O)CC(=O)O + Cl (hydrogen chloride) | -1.441 |
| NC(CC(=O)O)CC(=O)O + C (methane) → CC(=O)O (acetic acid) + CC(N)CC(=O)O | 0.105 |
| NC1(NCc2cc(F)cc(C=O)c2)Cc2nn[nH]c2C(B(O)O)C1 + ClCl (chlorine) → NC1(NCc2cc(C=O)cc(F)c2Cl)Cc2nn[nH]c2C(B(O)O)C1 + Cl (hydrogen chloride) | -1.124 |
| NC1(NCc2cc(F)cc(C=O)c2)Cc2nn[nH]c2C(B(O)O)C1 + C (methane) → CNC1(N)Cc2nn[nH]c2C(B(O)O)C1 + Cc1cc(F)cc(C=O)c1 | 0.177 |
| NC1(NCc2cc(F)cc(C=O)c2)Cc2nn[nH]c2C(B(O)O)C1 + CO (methanol) → COC(O)c1cc(F)cc(CNC2(N)Cc3nn[nH]c3C(B(O)O)C2)c1 | -0.148 |
| NC1(NCc2cc(F)cc(C=O)c2)Cc2nn[nH]c2C(B(O)O)C1 + C (methane) → C=O (formaldehyde) + Cc1cc(F)cc(CNC2(N)Cc3nn[nH]c3C(B(O)O)C2)c1 | 0.717 |
| NC1(NCc2cc(F)cc(C=O)c2)Cc2nn[nH]c2C(B(O)O)C1 + ClCl (chlorine) → NC1(NCc2cc(F)cc(C=O)c2)Cc2nn[nH]c2C(B(O)O)C1Cl + Cl (hydrogen chloride) | -1.109 |
| NC1(NCc2cc(F)cc(C=O)c2)Cc2nn[nH]c2C(B(O)O)C1 + CN (methylamine) → CN=Cc1cc(F)cc(CNC2(N)Cc3nn[nH]c3C(B(O)O)C2)c1 + O (water) | -0.013 |
| NC1(NCc2cc(F)cc(C=O)c2)Cc2nn[nH]c2C(B(O)O)C1 + OO (hydrogen peroxide) → NC1(NCc2cc(F)cc(C(=O)O)c2)Cc2nn[nH]c2C(B(O)O)C1 + O (water) | -3.802 |
| NC1(NCc2cc(F)cc(C=O)c2)Cc2nn[nH]c2C(B(O)O)C1 + [H][H] (hydrogen) → NC1(NCc2cc(F)cc(CO)c2)Cc2nn[nH]c2C(B(O)O)C1 | -0.573 |